**Arch cut from silver chloride, Ag10Cl10, computed**

Root-mean-square spreads of the atoms along three axes (Å): as cut 7.5 × 3.1 × 0.0, relaxed 2.9 × 1.9 × 1.4

Energy released: 8.0 eV, ±2%

**Spiral cut from silver chloride, Ag21Cl21**

Root-mean-square spreads of the atoms along three axes (Å): as cut 5.2 × 5.0 × 3.6, relaxed 4.1 × 2.7 × 1.9

Energy released: 28.6 eV, ±2%